Enthalpies of isomers, computed (isolated molecules, 298.15 K)

**C7H15NOS (±0.8 kJ/mol)**

isomer	ΔH relative to the lowest isomer listed (kJ/mol)
C=C(C)C[C@H](CN)[S@](C)=O	0
C=C(C)C[C@H](CN)[S@@](C)=O	3

**C14H24N4O2Si (±1.3 kJ/mol)**

isomer	ΔH relative to the lowest isomer listed (kJ/mol)
CN[C@H]1CC[C@H](C(=O)c2ncc(O)nn2)C[C@@H]1[Si](C)(C)C	0
CN[C@H]1CC[C@@H](C(=O)c2ncc(O)nn2)C[C@@H]1[Si](C)(C)C	1
CN[C@H]1CC[C@H](C(=O)c2ncc(O)nn2)C[C@H]1[Si](C)(C)C	5
CN[C@H]1CC[C@@H](C(=O)c2ncc(O)nn2)C[C@H]1[Si](C)(C)C	6

**C8H18N2 (±0.8 kJ/mol)**

isomer	ΔH relative to the lowest isomer listed (kJ/mol)
C[C@H]1CNC[C@@H](N(C)C)C1	0
C[C@H]1CNC[C@H](N(C)C)C1	8

**C19H22O4 (±1.4 kJ/mol)**

isomer	ΔH relative to the lowest isomer listed (kJ/mol)
C[C@H](c1ccoc1)[C@@]1(C(=O)O)COCC[C@H]1Cc1ccccc1	0
C[C@H](c1ccoc1)[C@]1(C(=O)O)COCC[C@H]1Cc1ccccc1	1
C[C@H](c1ccoc1)[C@@]1(C(=O)O)COCC[C@@H]1Cc1ccccc1	2
C[C@H](c1ccoc1)[C@]1(C(=O)O)COCC[C@@H]1Cc1ccccc1	4

**C10H16N2O3S (±3 kJ/mol)**

isomer	ΔH relative to the lowest isomer listed (kJ/mol)
C#C[C@]1(CO)C[C@@H]2CN[C@H](S(N)(=O)=O)C[C@@H]21	0
N#C[C@]1(S)[C@H](CCCO)CCC[C@@H]1[N+](=O)[O-]	25

**C10H9NO (±0.9 kJ/mol)**

isomer	ΔH relative to the lowest isomer listed (kJ/mol)
O=C/C=C/C=C/c1ccncc1	0
O=C/C=C\C=C\c1ccncc1	11
O=C/C=C/C=C\c1ccncc1	17
O=C/C=C\C=C/c1ccncc1	24